Bonds broken and formed (calculated, isolated molecules, 298.15 K, bond dissociation enthalpies in kcal/mol, ±0.5 kcal/mol)

CN(C)CCCCl + N -> CN + CNCCCCl; broken C-N in CN(C)CCCCl 77.6, N-H in N 107.2; formed C-N in CN 84.2, N-H in CNCCCCl 93.3; ΔH 184.8 - 177.5 = 7.3 kcal/mol